Spider of single atoms of Ca and F, Ca23F16, computed

Start (Å):
Ca 2.71 0.02 0.06
Ca 1.56 1.92 -0.06
Ca -0.61 2.33 -0.04
Ca -2.05 0.93 0.03
Ca -2.09 -0.97 -0.05
Ca -0.47 -2.41 -0.02
Ca 1.55 -2.00 -0.12
F 4.38 1.92 1.20
F 6.34 2.65 1.90
F 7.66 3.13 0.14
F 9.22 3.85 -1.65
Ca 1.82 4.46 1.15
Ca 2.67 6.22 1.90
Ca 3.16 7.80 0.09
Ca 3.87 9.37 -1.59
F -1.91 4.37 1.12
F -2.63 6.38 1.92
F -3.35 7.78 0.14
F -3.92 9.19 -1.62
Ca -4.47 1.77 1.06
Ca -6.28 2.57 1.92
Ca -7.87 3.20 0.09
Ca -9.18 3.72 -1.64
F -4.37 -1.80 1.16
F -6.26 -2.73 1.99
F -7.75 -3.31 0.17
F -9.17 -3.95 -1.68
Ca -1.72 -4.46 1.27
Ca -2.61 -6.40 1.94
Ca -3.16 -7.86 0.19
Ca -3.80 -9.22 -1.66
F 1.90 -4.36 1.12
F 2.66 -6.25 2.01
F 3.28 -7.75 0.10
F 3.93 -9.30 -1.74
Ca 4.46 -1.86 1.06
Ca 6.34 -2.64 2.07
Ca 7.71 -3.08 0.13
Ca 9.23 -3.80 -1.58

Relaxed: Ca23F16
Energy released: 3361 kcal/mol, ±2%

---

Stick-man of single atoms of C and N, C10N8

Start (Å):
C 1.33 0.01 0.02
C 0.76 1.20 -0.00
C -0.70 1.22 0.04
C -1.35 0.05 0.06
C -0.58 -1.26 0.05
C 0.54 -1.08 0.03
N 0.02 -4.07 -0.09
N -0.04 -5.24 -0.05
C -3.16 -1.22 0.04
C -1.94 -1.83 0.03
C 1.89 -1.85 -0.05
C 3.14 -1.29 -0.02
N -2.17 -8.92 0.05
N -1.55 -7.80 -0.02
N -0.95 -6.87 -0.01
N 1.00 -6.84 -0.10
N 1.44 -7.78 -0.04
N 2.25 -8.86 -0.06

Relaxed: C10, N6 and N2
Energy released: 274 kcal/mol, ±2%

Relaxed positions (Å):
C 2.23 0.37 -0.19
C 1.48 1.49 -0.19
C 0.19 1.44 -0.15
C -0.47 0.27 -0.11
C 0.25 -0.93 -0.11
C 1.59 -0.87 -0.15
N -1.48 -4.19 0.01
N -1.85 -5.22 0.02
C -2.41 -1.52 -0.03
C -1.20 -1.00 -0.07
C 3.06 -0.82 -0.19
C 4.24 -1.40 -0.21
N -3.64 -8.11 -0.16
N -2.57 -8.24 0.19
N -1.46 -8.41 0.72
N -0.45 -8.25 -0.30
N 0.66 -8.45 0.23
N 1.73 -8.61 0.58

Heated to 2200 K, 1.5 ps at each temperature: C10 and 4 N2 (nitrogen)